**Tautomers, computed (isolated molecules, 298.15 K, from a machine-learned potential, ±0.5 kcal/mol)**

| tautomer A | tautomer B | ΔH (A to B) (kcal/mol) | ΔG (A to B) (kcal/mol) |
| --- | --- | --- | --- |
| O=C(O)C1CCCC(CO)N1 | OCC1CCCC(=C(O)O)N1 | 21.5 | 21.3 |
| O=C(O)C1CCCC(Cc2ccccc2)N1 | OC(O)=C1CCCC(Cc2ccccc2)N1 | 21.7 | 21.4 |
| O=C(O)C1CCCC(Cl)N1 | OC(O)=C1CCCC(Cl)N1 | 25.4 | 24.9 |
| O=C(O)C1CCCC(F)N1 | OC(O)=C1CCCC(F)N1 | 25.3 | 24.9 |
| O=C(O)C1CCCC([N+](=O)[O-])N1 | [O-][N+](O)=C1CCCC(=C(O)O)N1 | 34.5 | 33.4 |
| O=C(O)C1CCCC([N+](=O)[O-])N1 | O=[N+]([O-])C1CCCC(=C(O)O)N1 | 25.6 | 25.1 |
| O=C(O)C1CCCC([N+](=O)[O-])N1 | O=C(O)C1CCCC(=[N+]([O-])O)N1 | 11.2 | 10.6 |
| O=CC1CCCC(Br)N1 | OC=C1CCCC(Br)N1 | 8.6 | 8.1 |